Acidities (computed, gas phase, 298.15 K, ±0.6 kcal/mol):

**CC(=O)Oc1cnc(C(C)(C)C)nc1**

ion formed                      atom  deprotonation enthalpy (kcal/mol)
[CH2-]C(=O)Oc1cnc(C(C)(C)C)nc1  C     354.6

**CC(=O)Oc1cnc(C)nc1**

ion formed               atom  deprotonation enthalpy (kcal/mol)
[CH2-]C(=O)Oc1cnc(C)nc1  C     355.3

**CC(=O)Oc1cnc(C=O)nc1**

ion formed                 atom  deprotonation enthalpy (kcal/mol)
[CH2-]C(=O)Oc1cnc(C=O)nc1  C     346.9

**CC(=O)Oc1cnc(CN)nc1**

ion formed                atom  deprotonation enthalpy (kcal/mol)
[CH2-]C(=O)Oc1cnc(CN)nc1  C     353.0

**CC(=O)Oc1cnc(N(C)C)nc1**

ion formed                   atom  deprotonation enthalpy (kcal/mol)
[CH2-]C(=O)Oc1cnc(N(C)C)nc1  C     359.0

**CC(=O)Oc1cnc(O)nc1**

ion formed               atom  deprotonation enthalpy (kcal/mol)
CC(=O)Oc1cnc([O-])nc1    O     338.2
[CH2-]C(=O)Oc1cnc(O)nc1  C     354.6

**CC(=O)Oc1cnc(OC(C)=O)nc1**

ion formed                     atom  deprotonation enthalpy (kcal/mol)
[CH2-]C(=O)Oc1cnc(OC(C)=O)nc1  C     350.9
[CH2-]C(=O)Oc1ncc(OC(C)=O)cn1  C     359.8

**CC(=O)Oc1cnc(S(C)(=O)=O)nc1**

ion formed                        atom  deprotonation enthalpy (kcal/mol)
[CH2-]C(=O)Oc1cnc(S(C)(=O)=O)nc1  C     344.2
[CH2-]S(=O)(=O)c1ncc(OC(C)=O)cn1  C     362.0

**CC(=O)Oc1ncc(Br)cn1**

ion formed                atom  deprotonation enthalpy (kcal/mol)
[CH2-]C(=O)Oc1ncc(Br)cn1  C     356.8

**CC(=O)Oc1ncc(C(C)(C)C)cn1**

ion formed                      atom  deprotonation enthalpy (kcal/mol)
[CH2-]C(=O)Oc1ncc(C(C)(C)C)cn1  C     362.9

**CC(=O)Oc1ncc(C(C)C)cn1**

ion formed                   atom  deprotonation enthalpy (kcal/mol)
[CH2-]C(=O)Oc1ncc(C(C)C)cn1  C     362.8